# Calculated reaction enthalpies from bond strengths (isolated molecules, 298.15 K, bond dissociation enthalpies in kJ/mol, machine-learned potential, ±1.9 kJ/mol)

NCC1CCC1 + CCl → C + NC(Cl)C1CCC1: ΔH -55.1 kJ/mol
  broken: H-C in NCC1CCC1 382.9, C-Cl in CCl 349.7
  formed: H-C in C 438.0, C-Cl in NC(Cl)C1CCC1 349.7

NCC1CCC1CN + [H][H] → N + CC1CCC1CN: ΔH -72.0 kJ/mol
  broken: N-C in NCC1CCC1CN 360.4, H-H in [H][H] 435.4
  formed: N-H in N 448.6, C-H in CC1CCC1CN 419.2